**Calculated heats of reaction (isolated molecules, 298.15 K, ±0.6 kcal/mol)**

reaction	type	heat of reaction (kcal/mol)
O=C(CCl)Nc1ncon1 + Cl (hydrogen chloride) → CC(=O)Nc1ncon1 + ClCl (chlorine)	reverse of the chlorination of a saturated carbon	23.4